Distorted molecules: calculated positions (Å), displacements from the relaxed shape (Å), forces (meV/Å, ±9) and work on the way back, half of force times distance (meV); atoms in the order of the SMILES, hydrogens last

CC(=O)C(O)(O)Cc1ccccc1:

25
positions, displacements, forces, work
C 0.157 2.644 0.057 0.000 0.000 0.000 226 -199 -72 0
C -0.353 1.712 -0.996 0.000 0.000 0.000 -167 -1146 -1213 0
O -1.491 1.738 -1.412 0.000 0.000 0.000 -383 172 -9 0
C 0.555 0.609 -1.726 -0.082 -0.091 -0.112 6106 5814 8521 992
O 1.660 1.451 -2.245 0.000 0.000 0.000 -1007 -732 -655 0
O -0.048 -0.061 -2.551 0.000 0.000 0.000 -3785 -3748 -4884 0
C 1.323 -0.185 -0.579 0.000 0.000 0.000 -755 -462 -986 0
C 0.378 -0.885 0.360 0.000 0.000 0.000 169 -43 -37 0
C 0.377 -0.576 1.720 0.000 0.000 0.000 -1 20 20 0
C -0.497 -1.208 2.598 0.000 0.000 0.000 -14 -21 -25 0
C -1.386 -2.165 2.123 0.000 0.000 0.000 -4 -13 11 0
C -1.386 -2.491 0.770 0.000 0.000 0.000 -7 23 -3 0
C -0.509 -1.859 -0.104 0.000 0.000 0.000 -38 18 40 0
H -0.520 3.487 0.156 0.000 0.000 0.000 -29 -37 -56 0
H 1.163 2.979 -0.183 0.000 0.000 0.000 -2 -18 -4 0
H 0.191 2.106 1.005 0.000 0.000 0.000 1 -3 1 0
H 1.363 1.592 -3.149 0.000 0.000 0.000 366 307 -215 0
H -0.947 0.305 -2.575 0.000 0.000 0.000 -571 15 -305 0
H 1.909 -0.903 -1.155 0.000 0.000 0.000 122 -145 155 0
H 2.025 0.432 -0.018 0.000 0.000 0.000 -211 258 -292 0
H 1.078 0.158 2.099 0.000 0.000 0.000 -7 -5 -7 0
H -0.480 -0.957 3.649 0.000 0.000 0.000 -3 6 15 0
H -2.067 -2.658 2.802 0.000 0.000 0.000 1 -3 -6 0
H -2.067 -3.241 0.395 0.000 0.000 0.000 -10 -11 0 0
H -0.510 -2.116 -1.153 0.000 0.000 0.000 4 -46 6 0

Sum of the work: 992 meV. Energy above the relaxed shape: 883 meV

CCC(=O)N(C)CC(F)(F)F:

21
positions, displacements, forces, work
C 0.404 3.010 -0.819 0.003 0.013 0.002 1222 509 231 -5
C 0.465 1.536 -1.048 0.003 0.036 0.011 84 -1102 -1840 30
C -0.377 0.780 -0.061 0.018 0.039 0.005 511 -1659 -1200 31
O -1.106 1.308 0.719 0.006 -0.004 -0.016 -1006 1072 1292 15
N -0.318 -0.613 -0.144 0.015 0.018 -0.018 -160 -209 565 8
C 0.548 -1.352 -1.025 0.004 0.001 0.008 280 516 -1260 4
C -1.047 -1.378 0.823 0.041 0.000 -0.020 -1875 1161 1420 53
C -0.253 -1.887 1.997 -0.020 -0.002 0.012 1379 -38 -650 18
F 0.699 -2.755 1.551 -0.001 -0.001 -0.008 -152 130 211 1
F -0.965 -2.548 2.897 0.023 -0.024 0.013 -333 179 -31 6
F 0.402 -0.895 2.601 -0.006 0.004 -0.008 -96 -76 223 1
H 1.043 3.553 -1.528 0.027 0.034 0.023 -305 -202 53 7
H 0.779 3.261 0.178 0.024 0.018 0.001 -171 -85 -96 3
H -0.598 3.354 -0.887 0.024 -0.003 0.014 -795 408 -85 11
H 0.124 1.261 -2.122 0.005 0.003 -0.054 376 435 1656 43
H 1.484 1.135 -0.991 -0.005 -0.001 0.002 -49 207 2 0
H 0.529 -0.858 -2.024 -0.046 0.010 -0.020 359 -404 726 18
H 0.150 -2.351 -1.186 0.002 0.006 -0.017 -45 -24 192 2
H 1.573 -1.444 -0.643 0.014 -0.003 0.002 -190 61 -203 2
H -1.578 -2.225 0.437 -0.018 0.020 0.057 29 -538 -749 27
H -1.863 -0.741 1.268 -0.016 -0.014 0.001 938 -341 -457 5

Sum of the work: 278 meV. Energy above the relaxed shape: 283 meV

CC(C)[C@H]1O[C@H]1[C@H]1CO1:

21
positions, displacements, forces, work
C 2.227 -0.165 1.384 0.015 -0.016 -0.030 -810 412 1647 34
C 0.785 0.031 0.877 -0.015 -0.014 0.003 1481 1181 -798 21
C 0.104 1.229 1.505 -0.008 -0.012 -0.016 -107 782 847 11
C 0.860 0.276 -0.628 0.006 0.035 -0.012 -1373 -2945 573 59
O 1.075 -0.941 -1.448 -0.019 -0.029 -0.020 228 971 422 20
C -0.161 -0.238 -1.560 0.004 0.003 -0.008 640 -769 1469 6
C -1.351 -0.992 -1.108 0.017 0.001 0.013 -461 -446 218 3
C -2.673 -0.446 -1.382 0.026 0.000 -0.005 -1549 -447 1374 24
O -2.204 -1.478 -2.181 -0.024 0.026 -0.001 856 -734 -312 20
H 2.754 -0.965 0.910 0.061 0.039 -0.032 41 -632 -313 6
H 2.819 0.725 1.250 0.000 -0.011 0.032 161 517 -194 6
H 2.198 -0.333 2.492 0.003 -0.022 0.001 110 -53 -889 0
H 0.243 -0.838 1.147 0.020 0.020 0.065 -637 -936 -251 24
H 0.664 2.171 1.319 0.004 0.011 0.013 -340 -570 26 4
H 0.016 1.123 2.604 -0.055 -0.002 0.000 197 -14 -499 5
H -0.925 1.357 1.142 -0.019 -0.005 -0.009 297 -31 -106 2
H 1.431 1.098 -0.932 0.005 -0.013 -0.004 822 1106 -409 4
H -0.260 0.276 -2.464 0.039 -0.011 0.028 -435 665 -1396 32
H -1.238 -1.717 -0.279 -0.003 -0.036 0.017 57 601 -652 16
H -3.547 -0.718 -0.745 -0.027 0.001 -0.016 822 270 -340 8
H -2.775 0.480 -1.876 0.014 -0.029 0.007 4 1073 -417 17

Sum of the work: 322 meV. Energy above the relaxed shape: 321 meV